Conformers, computed (gas phase, atoms numbered as in the SMILES, hydrogens last, ±0.004 eV):

CO/C(C)=N/COc1ccccc1:

conformer,shape,ΔE (eV)
1,C1-O2-C3-C4 178°; C3-N5-C6-O7 -56°; N5-C6-O7-C8 -70°; C6-O7-C8-C9 6°,0.000
2,C1-O2-C3-C4 179°; C3-N5-C6-O7 178°; N5-C6-O7-C8 73°; C6-O7-C8-C9 177°,0.053
3,C1-O2-C3-C4 178°; C3-N5-C6-O7 -63°; N5-C6-O7-C8 180°; C6-O7-C8-C9 -178°,0.061
4,C1-O2-C3-C4 179°; C3-N5-C6-O7 -108°; N5-C6-O7-C8 72°; C6-O7-C8-C9 -93°,0.111

CO/C(C)=N\COc1ccccc1:

conformer,shape,ΔE (eV)
1,C1-O2-C3-C4 -3°; C3-N5-C6-O7 -175°; N5-C6-O7-C8 -74°; C6-O7-C8-C9 -174°,0.000
2,C1-O2-C3-C4 -3°; C3-N5-C6-O7 178°; N5-C6-O7-C8 73°; C6-O7-C8-C9 177°,0.001
3,C1-O2-C3-C4 -3°; C3-N5-C6-O7 -71°; N5-C6-O7-C8 -73°; C6-O7-C8-C9 10°,0.046

CO/C(C)=N/CP(C)C:

conformer,shape,ΔE (eV)
1,C1-O2-C3-C4 180°; C3-N5-C6-P7 -90°; N5-C6-P7-C8 -170°,0.000
2,C1-O2-C3-C4 179°; C3-N5-C6-P7 -170°; N5-C6-P7-C8 -51°,0.027
3,C1-O2-C3-C4 180°; C3-N5-C6-P7 179°; N5-C6-P7-C8 -51°,0.028

CO/C(C)=N\CP(C)C:

conformer,shape,ΔE (eV)
1,C1-O2-C3-C4 8°; C3-N5-C6-P7 -101°; N5-C6-P7-C8 50°,0.000
2,C1-O2-C3-C4 -15°; C3-N5-C6-P7 -87°; N5-C6-P7-C8 -71°,0.039
3,C1-O2-C3-C4 -4°; C3-N5-C6-P7 -92°; N5-C6-P7-C8 -171°,0.041
4,C1-O2-C3-C4 7°; C3-N5-C6-P7 158°; N5-C6-P7-C8 -51°,0.050
5,C1-O2-C3-C4 -2°; C3-N5-C6-P7 -145°; N5-C6-P7-C8 70°,0.101

CO/C(C)=N/CS:

conformer,shape,ΔE (eV)
1,C1-O2-C3-C4 -179°; C3-N5-C6-S7 85°; N5-C6-S7-H16 58°,0.000
2,C1-O2-C3-C4 179°; C3-N5-C6-S7 -102°; N5-C6-S7-H16 68°,0.050
3,C1-O2-C3-C4 -178°; C3-N5-C6-S7 167°; N5-C6-S7-H16 62°,0.089
4,C1-O2-C3-C4 -180°; C3-N5-C6-S7 -180°; N5-C6-S7-H16 -180°,0.123

CO/C(C)=N/C[N+](=O)[O-]:

conformer,shape,ΔE (eV)
1,C1-O2-C3-C4 177°; C3-N5-C6-N7 -80°; N5-C6-N7-O8 -157°,0.000
2,C1-O2-C3-C4 -178°; C3-N5-C6-N7 77°; N5-C6-N7-O8 158°,0.000
3,C1-O2-C3-C4 178°; C3-N5-C6-N7 -88°; N5-C6-N7-O8 -152°,0.003
4,C1-O2-C3-C4 180°; C3-N5-C6-N7 179°; N5-C6-N7-O8 -89°,0.083
5,C1-O2-C3-C4 2°; C3-N5-C6-N7 -77°; N5-C6-N7-O8 28°,0.363